Computed geometry of C=CC[C@@H](C=C)C[C@@H](C=C)c1ccccc1, C16H20 (isolated molecules, Å, at the energy minimum)

36
C=CC[C@@H](C=C)C[C@@H](C=C)c1ccccc1
C -3.92 -0.98 0.46
C -2.94 -0.43 1.17
C -1.82 -1.18 1.81
C -0.45 -0.74 1.29
C 0.70 -1.25 2.10
C 0.64 -2.20 3.04
C -0.30 -1.14 -0.19
C 0.97 -0.63 -0.88
C 1.02 -1.16 -2.29
C 1.20 -0.44 -3.40
C 1.11 0.87 -0.80
C 0.06 1.72 -1.16
C 0.20 3.10 -1.09
C 1.39 3.66 -0.66
C 2.45 2.83 -0.30
C 2.30 1.45 -0.37
H -4.71 -0.39 0.02
H -3.96 -2.05 0.30
H -2.94 0.65 1.31
H -1.85 -1.01 2.89
H -1.95 -2.25 1.65
H -0.41 0.36 1.33
H 1.66 -0.81 1.88
H -0.29 -2.68 3.32
H 1.53 -2.52 3.56
H -0.31 -2.23 -0.24
H -1.17 -0.79 -0.74
H 1.83 -1.06 -0.36
H 0.89 -2.23 -2.37
H 1.22 -0.92 -4.37
H 1.34 0.63 -3.37
H -0.88 1.29 -1.50
H -0.63 3.73 -1.38
H 1.50 4.74 -0.61
H 3.38 3.26 0.03
H 3.13 0.81 -0.09

Rotational constants (GHz): 0.645, 0.336, 0.331